Distorted molecules, calculated positions (Å) and forces (eV/Å, ±0.009). Atoms in the order of the SMILES, hydrogens last

**COC(CC=O)(OC)[C@H]1CO1**

Energy above the relaxed shape: 0.162 eV

atom x y z Fx Fy Fz
C1 2.180 -1.027 -0.213 0.000 -0.017 -0.011
O2 1.011 -0.774 -0.981 -0.007 -0.005 0.038
C3 -0.060 -0.222 -0.250 0.084 0.084 -0.115
C4 -1.176 -0.040 -1.283 0.901 1.021 -1.961
C5 -2.322 0.795 -0.768 0.035 0.115 -0.139
O6 -2.630 1.851 -1.270 -0.019 -0.034 0.052
O7 0.292 0.978 0.378 -0.019 -0.033 -0.003
C8 0.689 2.025 -0.502 0.020 0.002 -0.010
C9 -0.480 -1.191 0.839 -0.019 -0.018 -0.019
C10 -0.223 -0.959 2.257 0.028 -0.003 0.018
O11 -1.530 -0.776 1.705 -0.029 0.009 0.006
H12 2.946 -1.324 -0.922 -0.003 0.001 0.007
H13 2.023 -1.835 0.504 0.001 0.001 -0.004
H14 2.501 -0.134 0.321 0.001 0.008 0.006
H15 -0.728 0.474 -2.267 -1.014 -1.161 2.202
H16 -1.548 -1.030 -1.553 0.034 0.025 -0.074
H17 -2.877 0.397 0.092 0.018 -0.018 0.002
H18 1.459 1.681 -1.194 -0.011 0.003 0.008
H19 -0.158 2.418 -1.062 -0.006 0.004 -0.002
H20 1.093 2.807 0.132 0.006 0.009 0.010
H21 -0.570 -2.211 0.480 0.002 0.000 0.001
H22 -0.127 -1.810 2.919 -0.001 0.004 -0.008
H23 0.271 -0.044 2.550 -0.006 0.002 -0.003

Bond to hydrogen, length, relaxed length, force on H away from its neighbour:
C1–H12 1.085 1.085 -0.007
C1–H13 1.092 1.092 -0.004
C1–H14 1.089 1.089 0.010
C4–H15 1.197 1.088 -2.688
C4–H16 1.092 1.092 -0.016
C5–H17 1.098 1.098 -0.001
C8–H18 1.091 1.091 -0.014
C8–H19 1.089 1.089 0.007
C8–H20 1.085 1.085 0.015
C9–H21 1.085 1.085 0.000
C10–H22 1.082 1.082 -0.008
C10–H23 1.080 1.080 -0.002

**C[Si](C)(C)[C@H]1C[C@@H]1/C=C/OC(F)(F)F**

Energy above the relaxed shape: 0.470 eV

atom x y z Fx Fy Fz
C1 0.229 -1.984 2.739 -0.200 -0.658 -1.379
Si2 0.883 -1.270 1.134 0.887 -1.843 0.294
C3 0.606 -2.539 -0.242 0.296 -0.824 1.387
C4 2.736 -0.999 1.325 -1.105 0.672 -0.932
C5 0.054 0.271 0.715 -1.460 1.460 -0.287
C6 0.524 1.636 1.234 2.633 -1.739 -0.124
C7 0.706 1.260 -0.227 -1.799 0.921 -0.221
C8 -0.149 2.014 -1.247 1.039 -0.510 0.863
C9 -1.271 1.549 -1.766 0.372 -0.200 0.397
O10 -1.980 2.283 -2.698 1.650 0.965 0.349
C11 -3.113 1.786 -3.065 -1.678 -1.761 -1.938
F12 -3.962 1.612 -2.071 -0.318 -0.301 0.535
F13 -2.965 0.544 -3.685 -0.146 1.234 0.804
F14 -3.695 2.578 -3.952 0.289 0.039 0.061
H15 0.361 -1.313 3.531 0.260 0.936 1.290
H16 0.679 -2.942 2.978 0.231 -0.053 0.039
H17 -0.831 -2.170 2.637 -0.437 -0.026 -0.005
H18 -0.447 -2.676 -0.427 -0.477 -0.283 0.108
H19 0.996 -2.182 -1.152 0.713 0.484 -1.230
H20 1.089 -3.538 -0.031 -0.586 1.043 -0.110
H21 2.932 -0.314 2.114 0.235 0.626 0.773
H22 3.228 -1.906 1.544 0.551 -1.091 0.206
H23 3.159 -0.579 0.416 0.137 -0.027 -0.115
H24 -1.057 0.254 0.616 0.932 -0.175 0.070
H25 -0.202 2.335 1.497 -1.020 1.006 0.252
H26 1.460 1.634 1.862 -1.198 0.107 -0.717
H27 1.696 1.043 -0.569 0.449 -0.026 -0.028
H28 0.233 2.979 -1.529 -0.023 0.277 -0.250
H29 -1.676 0.594 -1.496 -0.224 -0.253 -0.092

Bond to hydrogen, length, relaxed length, force on H away from its neighbour:
C1–H15 1.046 1.090 1.609
C1–H16 1.085 1.092 0.151
C1–H17 1.081 1.091 0.433
C3–H18 1.078 1.092 0.483
C3–H19 1.052 1.092 1.492
C3–H20 1.130 1.091 -1.194
C4–H21 1.063 1.091 1.020
C4–H22 1.055 1.091 1.238
C4–H23 1.087 1.091 0.139
C5–H24 1.116 1.085 -0.932
C6–H25 1.042 1.081 1.450
C6–H26 1.127 1.081 -1.394
C7–H27 1.070 1.084 0.430
C8–H28 1.075 1.083 0.306
C9–H29 1.072 1.080 0.287